**Tautomers (computed, gas phase, 298.15 K, machine-learned potential, ±0.5 kcal/mol)**

{"tautomer_a": "COC(O)=C(C)Cc1ccccc1", "tautomer_b": "COC(=O)C(C)Cc1ccccc1", "delta_h_a_to_b_kcal_per_mol": -27.7, "delta_g_a_to_b_kcal_per_mol": -26.9}
{"tautomer_a": "COC(=O)C(C)C=C(O)OC", "tautomer_b": "COC(=O)CC(C)C(=O)OC", "delta_h_a_to_b_kcal_per_mol": -24.8, "delta_g_a_to_b_kcal_per_mol": -25.4}
{"tautomer_a": "COC(=O)CC(C)=C(O)OC", "tautomer_b": "COC(=O)CC(C)C(=O)OC", "delta_h_a_to_b_kcal_per_mol": -24.3, "delta_g_a_to_b_kcal_per_mol": -24.5}
{"tautomer_a": "COC(O)=CC(C)=C(O)OC", "tautomer_b": "COC(=O)CC(C)C(=O)OC", "delta_h_a_to_b_kcal_per_mol": -49.3, "delta_g_a_to_b_kcal_per_mol": -49.4}
{"tautomer_a": "COC(O)=CC(C)C(C)(C)C", "tautomer_b": "COC(=O)CC(C)C(C)(C)C", "delta_h_a_to_b_kcal_per_mol": -24.4, "delta_g_a_to_b_kcal_per_mol": -24.4}
{"tautomer_a": "COC(O)=CC(C)C(C)C", "tautomer_b": "COC(=O)CC(C)C(C)C", "delta_h_a_to_b_kcal_per_mol": -24.9, "delta_g_a_to_b_kcal_per_mol": -24.9}
{"tautomer_a": "COC(O)=CC(C)C1CC1", "tautomer_b": "COC(=O)CC(C)C1CC1", "delta_h_a_to_b_kcal_per_mol": -26.2, "delta_g_a_to_b_kcal_per_mol": -25.9}
{"tautomer_a": "COC(O)=CC(C)C=O", "tautomer_b": "COC(=O)CC(C)C=O", "delta_h_a_to_b_kcal_per_mol": -24.6, "delta_g_a_to_b_kcal_per_mol": -25.1}
{"tautomer_a": "COC(O)=CC(C)=CO", "tautomer_b": "COC(=O)CC(C)C=O", "delta_h_a_to_b_kcal_per_mol": -32.0, "delta_g_a_to_b_kcal_per_mol": -32.2}
{"tautomer_a": "COC(=O)CC(C)=CO", "tautomer_b": "COC(=O)CC(C)C=O", "delta_h_a_to_b_kcal_per_mol": -8.0, "delta_g_a_to_b_kcal_per_mol": -8.5}
{"tautomer_a": "COC(O)=CC(C)N(C)C", "tautomer_b": "COC(=O)CC(C)N(C)C", "delta_h_a_to_b_kcal_per_mol": -20.3, "delta_g_a_to_b_kcal_per_mol": -21.5}
{"tautomer_a": "COC(O)=CC(C)N=[N+]=[N-]", "tautomer_b": "COC(=O)CC(C)N=[N+]=[N-]", "delta_h_a_to_b_kcal_per_mol": -24.0, "delta_g_a_to_b_kcal_per_mol": -24.0}
{"tautomer_a": "COC(O)=CC(C)OC", "tautomer_b": "COC(=O)CC(C)OC", "delta_h_a_to_b_kcal_per_mol": -23.6, "delta_g_a_to_b_kcal_per_mol": -24.2}
{"tautomer_a": "COC(O)=CC(C)S", "tautomer_b": "COC(=O)CC(C)S", "delta_h_a_to_b_kcal_per_mol": -25.9, "delta_g_a_to_b_kcal_per_mol": -25.5}
{"tautomer_a": "COC(O)=CC(C)=[N+]([O-])O", "tautomer_b": "COC(=O)CC(C)[N+](=O)[O-]", "delta_h_a_to_b_kcal_per_mol": -24.2, "delta_g_a_to_b_kcal_per_mol": -24.5}
{"tautomer_a": "COC(O)=CC(C)[N+](=O)[O-]", "tautomer_b": "COC(=O)CC(C)[N+](=O)[O-]", "delta_h_a_to_b_kcal_per_mol": -22.8, "delta_g_a_to_b_kcal_per_mol": -23.3}
{"tautomer_a": "COC(=O)CC(C)=[N+]([O-])O", "tautomer_b": "COC(=O)CC(C)[N+](=O)[O-]", "delta_h_a_to_b_kcal_per_mol": -12.1, "delta_g_a_to_b_kcal_per_mol": -11.4}
{"tautomer_a": "COC(O)=CC(C)c1ccccc1", "tautomer_b": "COC(=O)CC(C)c1ccccc1", "delta_h_a_to_b_kcal_per_mol": -26.3, "delta_g_a_to_b_kcal_per_mol": -26.2}